**Effects of one substituent, computed (gas phase, 298.15 K, ±0.5 kcal/mol)**

**Bond dissociation enthalpy**

substituent: molecule, product, bond dissociation enthalpy (kcal/mol)
dihydroxyboryl: OB(O)c1ccccc1, OB(O)c1[c]cccc1 + [H], 110.2
isopropyl: CC(C)c1ccccc1, CC(C)c1[c]cccc1 + [H], 111.9
aminomethyl: NCc1ccccc1, NCc1[c]cccc1 + [H], 112.4
4-methylphenyl: Cc1ccc(-c2ccccc2)cc1, Cc1ccc(-c2[c]cccc2)cc1 + [H], 112.4
hydroxymethyl: OCc1ccccc1, OCc1[c]cccc1 + [H], 112.6
2-furyl: c1ccc(-c2ccco2)cc1, [c]1ccccc1-c1ccco1 + [H], 112.7
acetamido: CC(=O)Nc1ccccc1, CC(=O)Nc1[c]cccc1 + [H], 112.9
chloromethyl: ClCc1ccccc1, ClCc1[c]cccc1 + [H], 113.1

**Deprotonation enthalpy**

substituent: molecule, product, deprotonation enthalpy (kcal/mol)
methylsulfonyl: C=CCNC(=O)C(N)S(C)(=O)=O, C=CC[N-]C(=O)C(N)S(C)(=O)=O, 343.6
bromo: C=CCNC(=O)C(N)Br, C=CC[N-]C(=O)C(N)Br, 345.9
chloro: C=CCNC(=O)C(N)Cl, C=CC[N-]C(=O)C(N)Cl, 346.6
carbamoyl: C=CCNC(=O)C(N)C(N)=O, C=CC[N-]C(=O)C(N)C(N)=O, 346.7
fluoro: C=CCNC(=O)C(N)F, C=CC[N-]C(=O)C(N)F, 350.0
acetoxy: C=CCNC(=O)C(N)OC(C)=O, C=CC[N-]C(=O)C(N)OC(C)=O, 352.8
amino: C=CCNC(=O)C(N)N, C=CC[N-]C(=O)C(N)N, 354.1
isopropyl: C=CCNC(=O)C(N)C(C)C, C=CC[N-]C(=O)C(N)C(C)C, 354.3

**Proton affinity**

substituent: molecule, product, proton affinity (kcal/mol)
cyanomethyl: N#CCC(O)C(=O)C[N+](=O)[O-], N#CCC([OH2+])C(=O)C[N+](=O)[O-], 175.6
H: O=C(CO)C[N+](=O)[O-], O=C(C[OH2+])C[N+](=O)[O-], 180.6
ethynyl: C#CC(O)C(=O)C[N+](=O)[O-], C#CC([OH2+])C(=O)C[N+](=O)[O-], 181.9
isopropenyl: C=C(C)C(O)C(=O)C[N+](=O)[O-], C=C(C)C([OH2+])C(=O)C[N+](=O)[O-], 187.5
cyclobutyl: O=C(C[N+](=O)[O-])C(O)C1CCC1, O=C(C[N+](=O)[O-])C([OH2+])C1CCC1, 188.2
4-methoxyphenyl: COc1ccc(C(O)C(=O)C[N+](=O)[O-])cc1, COc1ccc(C([OH2+])C(=O)C[N+](=O)[O-])cc1, 194.4
2-hydroxyethyl: O=C(C[N+](=O)[O-])C(O)CCO, O=C(C[N+](=O)[O-])C([OH2+])CCO, 199.6